Conformers (computed, gas phase, atoms numbered as in the SMILES, hydrogens last, ±0.1 kcal/mol):

C#CC[C@H]1CC[C@H](N)C1

conformer: shape, energy above the lowest (kcal/mol)
1: C2-C3-C4-C5 -59°; C6-C7-N8-H19 -177°, 0.00
2: C2-C3-C4-C5 -180°; C6-C7-N8-H19 67°, 0.45
3: C2-C3-C4-C5 63°; C6-C7-N8-H19 65°, 0.64
4: C2-C3-C4-C5 -63°; C6-C7-N8-H19 -178°, 0.76
5: C2-C3-C4-C5 176°; C6-C7-N8-H19 69°, 1.19

C#CC[C@H]1CC[C@@H](N)C1

1: C2-C3-C4-C5 -59°; C6-C7-N8-H19 61°, 0.00
2: C2-C3-C4-C5 -59°; C6-C7-N8-H19 179°, 0.21
3: C2-C3-C4-C5 179°; C6-C7-N8-H19 -63°, 0.23
4: C2-C3-C4-C5 178°; C6-C7-N8-H19 64°, 0.25
5: C2-C3-C4-C5 63°; C6-C7-N8-H19 -179°, 0.25

O=C(CCO)CC1CCC1

1: O1-C2-C3-C4 -8°; C2-C3-C4-O5 64°; C3-C4-O5-H15 -65°; O1-C2-C6-C7 -3°; C2-C6-C7-C8 176°; hydrogen bond O5-H···O1 2.13 Å, 0.00
2: O1-C2-C3-C4 9°; C2-C3-C4-O5 -63°; C3-C4-O5-H15 64°; O1-C2-C6-C7 -94°; C2-C6-C7-C8 65°; hydrogen bond O5-H···O1 2.12 Å, 0.42
3: O1-C2-C3-C4 1°; C2-C3-C4-O5 62°; C3-C4-O5-H15 -68°; O1-C2-C6-C7 6°; C2-C6-C7-C8 76°; hydrogen bond O5-H···O1 2.19 Å, 0.80
4: O1-C2-C3-C4 -10°; C2-C3-C4-O5 64°; C3-C4-O5-H15 -63°; O1-C2-C6-C7 91°; C2-C6-C7-C8 -169°; hydrogen bond O5-H···O1 2.12 Å, 1.01
5: O1-C2-C3-C4 -9°; C2-C3-C4-O5 64°; C3-C4-O5-H15 -64°; O1-C2-C6-C7 78°; C2-C6-C7-C8 -63°; hydrogen bond O5-H···O1 2.13 Å, 1.15

COC(CC(C)(C)C)(OC)S(C)(=O)=O

1: C1-O2-C3-C4 -69°; O2-C3-C4-C5 -52°; C3-C4-C5-C6 -169°; O2-C3-O9-C10 -34°; O2-C3-S11-C12 159°, 0.00
2: C1-O2-C3-C4 -62°; O2-C3-C4-C5 -68°; C3-C4-C5-C6 -77°; O2-C3-O9-C10 -38°; O2-C3-S11-C12 155°, 0.22
3: C1-O2-C3-C4 156°; O2-C3-C4-C5 -80°; C3-C4-C5-C6 -78°; O2-C3-O9-C10 -91°; O2-C3-S11-C12 -60°, 2.09
4: C1-O2-C3-C4 -179°; O2-C3-C4-C5 -47°; C3-C4-C5-C6 -164°; O2-C3-O9-C10 167°; O2-C3-S11-C12 87°, 2.12
5: C1-O2-C3-C4 -177°; O2-C3-C4-C5 -58°; C3-C4-C5-C6 -77°; O2-C3-O9-C10 -64°; O2-C3-S11-C12 -88°, 2.13

NS(=O)(=O)[C@H]1[C@H](SCSc2cnsn2)[C@H]1C(F)(F)F

1: H20-N1-S2-O3 -14°; N1-S2-C5-C6 -151°; C5-C6-S7-C8 -148°; C6-S7-C8-S9 -68°; S7-C8-S9-C10 -71°, 0.00
2: H20-N1-S2-O3 3°; N1-S2-C5-C6 -32°; C5-C6-S7-C8 98°; C6-S7-C8-S9 -62°; S7-C8-S9-C10 103°, 0.02
3: H20-N1-S2-O3 -9°; N1-S2-C5-C6 -120°; C5-C6-S7-C8 95°; C6-S7-C8-S9 -135°; S7-C8-S9-C10 79°, 0.12
4: H20-N1-S2-O3 11°; N1-S2-C5-C6 -39°; C5-C6-S7-C8 72°; C6-S7-C8-S9 67°; S7-C8-S9-C10 71°, 0.54
5: H20-N1-S2-O3 115°; N1-S2-C5-C6 -150°; C5-C6-S7-C8 -140°; C6-S7-C8-S9 -71°; S7-C8-S9-C10 168°, 0.88

NS(=O)(=O)[C@H]1[C@H](SCSc2cnsn2)[C@@H]1C(F)(F)F

1: H20-N1-S2-O3 -7°; N1-S2-C5-C6 -157°; C5-C6-S7-C8 78°; C6-S7-C8-S9 69°; S7-C8-S9-C10 71°, 0.00
2: H20-N1-S2-O3 14°; N1-S2-C5-C6 80°; C5-C6-S7-C8 68°; C6-S7-C8-S9 63°; S7-C8-S9-C10 71°, 0.07
3: H20-N1-S2-O3 -8°; N1-S2-C5-C6 -156°; C5-C6-S7-C8 66°; C6-S7-C8-S9 63°; S7-C8-S9-C10 -141°, 0.44
4: H20-N1-S2-O3 16°; N1-S2-C5-C6 81°; C5-C6-S7-C8 67°; C6-S7-C8-S9 69°; S7-C8-S9-C10 -167°, 0.48
5: H20-N1-S2-O3 -136°; N1-S2-C5-C6 -154°; C5-C6-S7-C8 -159°; C6-S7-C8-S9 -66°; S7-C8-S9-C10 101°, 0.64